Calculated geometry and vibrations (gas phase, Å, at the energy minimum)

c1cnc2cc(C[C@H]3CCCS[C@H]4CCC[C@@H]34)ncc2c1, C18H22N2S

Harmonic vibrations (cm^-1): 23, 27, 42, 48, 101, 110, 145, 160, 184, 219, 231, 251, 268, 284, 296, 322, 338, 403, 420, 453, 477, 495, 517, 535, 561, 590, 603, 632, 665, 693, 701, 712, 759, 777, 786, 794, 797, 820, 856, 888, 892, 902, 916, 916, 944, 951, 953, 963, 979, 981, 988, 1001, 1026, 1044, 1046, 1063, 1084, 1106, 1116, 1135, 1148, 1161, 1174, 1176, 1198, 1212, 1223, 1232, 1241, 1268, 1276, 1278, 1289, 1296, 1308, 1314, 1326, 1336, 1340, 1344, 1346, 1359, 1375, 1381, 1388, 1399, 1406, 1418, 1469, 1473, 1477, 1485, 1491, 1491, 1494, 1500, 1510, 1517, 1614, 1634, 1665, 2981, 3019, 3023, 3032, 3039, 3045, 3049, 3052, 3053, 3062, 3068, 3083, 3093, 3094, 3102, 3104, 3116, 3140, 3164, 3182, 3199, 3211
Zero-point energy: 10.039 eV
Entropy at 298.15 K (vibrations below 60 cm^-1 counted as 60): 565.0 J/(mol K)
Rotational constants (GHz): 0.626, 0.151, 0.139

43
C18H22N2S
C 1.4276 -0.3526 1.1695
C -2.0402 -1.2613 2.4447
C 2.7954 2.3295 -2.1947
H -0.3886 -2.0674 -3.5078
C 3.6758 1.6097 -1.1781
C -1.5755 1.1086 2.5987
C 3.0611 0.3413 -0.5938
H 1.5401 -1.5303 -2.1537
H 3.1186 -0.4553 -1.3356
H 3.6871 0.0233 0.2432
H 2.0254 2.9217 -1.6975
H -1.8866 2.1120 2.8723
H 1.4336 1.5267 0.1818
H -0.3934 -2.3731 1.6190
H 3.3903 3.0190 -2.7923
N -2.8181 -2.3699 2.6024
C -0.7434 -1.3905 1.9028
S 1.9388 1.2409 -3.3549
H -4.6223 -3.0755 3.2322
N -0.3719 0.9767 2.0992
H -0.2016 0.1407 -4.3503
C 0.5767 -1.3262 -1.6841
C -2.4745 0.0323 2.8019
C -4.5446 -0.9313 3.4977
H -1.5365 0.5499 -3.2967
H 4.6268 1.3502 -1.6465
H -0.0012 1.9353 -2.1913
H -1.4907 -1.5224 -2.2556
H 2.1315 0.0176 1.9185
H -4.1258 1.1680 3.6205
C -3.7690 0.1852 3.3418
H 1.6842 -1.3947 0.9691
H -5.5432 -0.8758 3.9050
C -0.5359 0.1203 -3.3134
C 0.4098 0.9503 -2.4176
C 0.0463 -0.2780 1.7476
C 1.6117 0.4860 -0.1074
C -0.5345 -1.3137 -2.7364
C -4.0157 -2.1860 3.1111
H 3.9027 2.3132 -0.3716
H 0.4085 -2.0782 -0.9136
C 0.5462 0.1026 -1.1430
H -0.4250 0.2211 -0.6435

c1cnc2cc(C[C@H]3CCCS[C@@H]4CCC[C@H]34)ncc2c1, C18H22N2S

Harmonic vibrations (cm^-1): 19, 30, 36, 84, 88, 120, 152, 162, 183, 188, 235, 253, 284, 291, 324, 333, 385, 413, 420, 428, 475, 492, 505, 509, 535, 577, 594, 627, 664, 691, 711, 732, 781, 786, 797, 800, 822, 829, 842, 864, 889, 902, 917, 921, 942, 944, 949, 962, 976, 979, 1001, 1016, 1028, 1043, 1046, 1069, 1073, 1100, 1120, 1134, 1140, 1160, 1172, 1175, 1197, 1210, 1221, 1237, 1254, 1260, 1269, 1278, 1291, 1294, 1310, 1314, 1330, 1332, 1341, 1346, 1348, 1352, 1357, 1379, 1389, 1400, 1406, 1409, 1463, 1472, 1476, 1485, 1490, 1492, 1495, 1496, 1510, 1517, 1615, 1634, 1664, 2982, 3010, 3017, 3030, 3032, 3033, 3048, 3050, 3058, 3060, 3063, 3068, 3086, 3091, 3095, 3106, 3114, 3140, 3164, 3181, 3199, 3211
Zero-point energy: 10.036 eV
Entropy at 298.15 K (vibrations below 60 cm^-1 counted as 60): 562.0 J/(mol K)
Rotational constants (GHz): 0.727, 0.130, 0.124

43
C18H22N2S
C 3.9412 2.3518 1.1576
H 0.9870 -0.3488 0.5205
C -5.5207 -1.9247 -1.5322
C -2.1871 -2.3749 0.8675
H -1.9329 -3.3176 1.3420
S 3.7648 0.0756 -0.3505
H 3.2357 0.7802 -2.5581
C 1.5295 -0.4279 -2.0082
H 1.4056 2.1520 2.8498
H -1.0761 1.8770 0.3744
C 3.4910 1.6514 2.4393
H 1.3518 -1.3881 -1.5184
H 3.0713 2.2830 -0.8457
H 3.7282 2.2241 3.3339
H 0.8554 1.6164 -1.7595
H 1.2628 2.6546 0.5985
H 3.9944 0.6880 2.5242
C 0.6898 0.6448 0.1751
H -3.0034 0.9759 -0.7398
H -6.3836 -1.7639 -2.1674
C 0.6285 0.6223 -1.3595
C -4.2053 -3.3995 -0.1792
H 1.6719 0.4438 2.5584
H -5.9861 -4.0111 -1.2017
N -4.7491 -0.8796 -1.3335
C -5.2972 -3.2090 -0.9819
H -0.6001 1.0453 1.8566
C -3.3497 -2.3037 0.0601
C -2.7845 0.0175 -0.2904
N -1.3819 -1.3658 1.0867
C -1.6793 -0.1640 0.5040
H 5.0075 2.2643 0.9569
C 3.0775 1.7026 0.0780
C -0.6956 0.9340 0.7746
C -3.6580 -1.0636 -0.5368
C 1.9756 1.4443 2.2487
H 1.2383 -0.5466 -3.0560
C 3.0194 -0.1247 -1.9853
H 3.6878 3.4138 1.2062
C 1.6889 1.6527 0.7393
H 3.5726 -0.9418 -2.4489
H -0.3959 0.4009 -1.6672
H -3.9902 -4.3612 0.2678

CN[C@H](CO)[C@](O)(c1nnns1)[C@]1(C)CCNC1, C10H19N5O2S

Harmonic vibrations (cm^-1): 51, 59, 65, 88, 97, 123, 134, 162, 184, 222, 234, 244, 261, 275, 295, 311, 317, 338, 361, 374, 380, 404, 467, 548, 557, 578, 598, 615, 635, 653, 685, 726, 745, 783, 784, 832, 838, 868, 900, 908, 944, 951, 963, 993, 1015, 1030, 1034, 1038, 1056, 1085, 1100, 1107, 1132, 1160, 1166, 1178, 1190, 1205, 1212, 1235, 1248, 1261, 1272, 1279, 1298, 1307, 1314, 1346, 1365, 1393, 1405, 1422, 1432, 1454, 1461, 1470, 1488, 1493, 1497, 1506, 1508, 1516, 1521, 1531, 1537, 1541, 2977, 3001, 3018, 3036, 3042, 3081, 3084, 3103, 3104, 3109, 3112, 3116, 3130, 3136, 3164, 3434, 3539, 3564, 3693
Zero-point energy: 8.480 eV
Entropy at 298.15 K (vibrations below 60 cm^-1 counted as 60): 557.4 J/(mol K)
Rotational constants (GHz): 0.455, 0.408, 0.284

37
C10H19N5O2S
H -3.0657 2.5537 0.5779
H -0.0478 2.1812 2.4160
H 2.4023 -1.9479 -0.4279
C 0.2507 -0.0403 -0.2859
C -0.5342 2.3728 -0.2222
H 1.5330 -3.6989 -1.7679
C 0.8843 -2.8853 -1.4487
N 2.6074 0.8447 -0.3650
H 1.3859 -0.9422 1.2684
N 3.5512 1.2456 -1.2615
H -0.8821 -1.4126 1.9772
O -0.6498 -0.4161 -1.3172
H -2.0413 2.9063 -1.5437
H 0.3624 0.4784 2.5561
H -2.1225 -0.2807 0.6579
C -0.3920 1.0814 0.6077
H -2.1111 0.9128 1.9507
C -0.4312 -2.0456 1.2161
H 0.3203 2.5976 -0.8569
H -1.2114 -2.3256 0.5014
N 1.4679 -2.2858 -0.2524
H -0.6810 3.2173 0.4640
C 0.3959 1.3372 1.8875
H -1.1555 0.3920 -1.5439
C 0.6977 -1.3021 0.5026
H -3.5664 1.2031 -0.4564
N 3.2017 1.1900 -2.4906
H 1.4386 1.5693 1.6793
N -1.7340 2.1004 -1.0157
C -1.8890 0.7502 0.8974
H 0.8405 -3.4527 1.3238
O 0.0889 -3.1815 1.8696
H -0.0879 -3.3088 -1.2051
S 1.6371 0.6137 -2.6515
H 0.7445 -2.1939 -2.2802
C 1.5028 0.4797 -0.9631
C -2.7100 1.6927 0.0021

CN[C@H](CO)[C@@](O)(c1nnns1)[C@]1(C)CCNC1, C10H19N5O2S

Harmonic vibrations (cm^-1): 41, 46, 68, 71, 79, 108, 142, 167, 170, 201, 242, 251, 263, 273, 301, 309, 326, 335, 359, 375, 403, 412, 467, 473, 542, 578, 614, 624, 651, 672, 675, 724, 753, 780, 810, 861, 871, 882, 891, 928, 941, 952, 970, 977, 985, 993, 1017, 1042, 1069, 1074, 1107, 1121, 1128, 1130, 1144, 1171, 1181, 1191, 1200, 1234, 1258, 1267, 1283, 1287, 1319, 1333, 1336, 1364, 1371, 1379, 1407, 1413, 1417, 1443, 1464, 1471, 1477, 1491, 1493, 1497, 1505, 1509, 1511, 1514, 1521, 1529, 3009, 3031, 3036, 3039, 3055, 3056, 3067, 3091, 3099, 3106, 3119, 3121, 3129, 3134, 3140, 3405, 3492, 3500, 3806
Zero-point energy: 8.472 eV
Entropy at 298.15 K (vibrations below 60 cm^-1 counted as 60): 561.6 J/(mol K)
Rotational constants (GHz): 0.463, 0.386, 0.282

37
C10H19N5O2S
H -0.9099 2.6160 1.4641
H 1.1159 -3.1745 -3.0772
N 0.1664 -1.8755 -1.7481
N -3.8780 0.0036 0.5457
C 1.8711 1.2363 0.3022
H 2.2189 0.5757 -0.4880
H 1.7554 2.6893 -1.0824
H 0.8914 -0.4535 2.2238
C -0.3142 0.1066 -0.3791
H 1.4050 3.4348 1.7056
O -0.0139 0.6699 -1.6448
H -0.7317 2.6160 -0.2937
H -2.3557 -2.3719 0.4128
C -0.4336 -2.3594 0.5906
O -1.6330 -2.9002 0.0626
C 0.2228 -1.3651 -0.3775
H 1.3605 -3.6177 -1.3829
H 0.1050 -0.1244 -2.2114
N 2.0332 2.6276 -0.1090
H 0.2525 -3.1972 0.7187
H -0.7418 0.2190 2.3934
H -0.7132 -2.3727 -1.8444
H -0.6089 -1.9146 1.5660
S -2.7759 0.8892 -1.4507
C -1.8194 0.1737 -0.2439
C -0.2102 2.4389 0.6468
C 1.0292 3.3352 0.6847
C 1.2674 -2.7768 -2.0767
N -4.1542 0.5919 -0.5563
C 0.2834 0.4443 2.1049
H 0.6759 1.1890 2.7986
C 0.3726 1.0054 0.6882
H 0.8535 4.3343 0.2920
H 1.2775 -1.2864 -0.1054
N -2.5545 -0.2497 0.7546
H 2.2029 -2.2195 -2.0709
H 2.4876 1.0625 1.1872

NC[C@H](O)COC(F)(F)F, C4H8F3NO2

Harmonic vibrations (cm^-1): 15, 46, 106, 132, 191, 244, 254, 285, 351, 428, 440, 480, 583, 622, 628, 658, 685, 831, 859, 897, 948, 1014, 1074, 1086, 1090, 1152, 1191, 1214, 1261, 1269, 1287, 1312, 1358, 1382, 1411, 1440, 1451, 1502, 1529, 1668, 3049, 3067, 3082, 3110, 3135, 3526, 3611, 3715
Zero-point energy: 3.761 eV
Entropy at 298.15 K (vibrations below 60 cm^-1 counted as 60): 420.2 J/(mol K)
Rotational constants (GHz): 2.488, 0.677, 0.624

18
C4H8F3NO2
F 1.8582 2.2668 0.5576
H 0.0771 -1.7687 -1.0377
H -1.3041 0.3022 -1.3131
H -3.0941 0.2686 0.5900
H 1.7333 -0.9000 0.5462
C -0.2677 -1.2054 -0.1704
H -1.1766 -1.6689 1.4330
H 0.5461 0.2517 1.1949
C -1.5270 -0.4327 -0.5379
N -2.0968 0.1461 0.6820
F 2.2964 2.2652 -1.5528
C 0.8554 -0.3034 0.3090
C 2.1357 1.4870 -0.4970
F 3.3033 0.8916 -0.2323
O -0.5480 -2.1275 0.8588
H -1.7071 1.0597 0.8685
O 1.1584 0.6151 -0.7582
H -2.2425 -1.1475 -0.9407

O=[N+]([O-])C[C@H](CO)c1ccc(F)cc1, C9H10FNO3

Harmonic vibrations (cm^-1): 40, 48, 74, 102, 124, 179, 204, 238, 249, 325, 406, 421, 425, 474, 496, 537, 545, 556, 625, 649, 732, 751, 792, 833, 844, 854, 897, 929, 959, 981, 995, 1034, 1046, 1089, 1117, 1130, 1183, 1206, 1219, 1255, 1271, 1300, 1327, 1332, 1349, 1383, 1413, 1418, 1421, 1454, 1483, 1510, 1555, 1604, 1642, 1660, 3046, 3057, 3106, 3111, 3178, 3180, 3187, 3218, 3219, 3808
Zero-point energy: 5.071 eV
Entropy at 298.15 K (vibrations below 60 cm^-1 counted as 60): 466.3 J/(mol K)
Rotational constants (GHz): 1.301, 0.401, 0.353

24
C9H10FNO3
C -1.0890 0.6005 1.6468
H -0.5637 -2.6136 -0.0156
C -0.1407 -1.1673 -3.0191
H -0.0635 -1.2032 1.7038
H 1.1503 1.5778 2.9627
C 1.4474 0.2875 1.5709
H -1.0415 0.7103 2.7264
N -1.0291 1.9835 1.0938
C 0.2997 0.4015 -1.2789
C -0.4255 -2.1591 -2.0998
H -0.7007 -3.1458 -2.4402
O -1.8188 2.2935 0.2210
C 0.0770 -0.2657 1.1602
H 1.7346 1.1160 0.9222
C 0.2219 0.1105 -2.6354
O 1.4861 0.6775 2.9276
H 0.5820 1.4026 -0.9823
O -0.1554 2.7231 1.5428
H -2.0420 0.1906 1.3308
H 2.1833 -0.5043 1.4400
C 0.0137 -0.5703 -0.3166
H 0.4357 0.8563 -3.3859
C -0.3448 -1.8473 -0.7478
F -0.2166 -1.4546 -4.3274